**Calculated geometry and vibrations (isolated molecules, Å, at the energy minimum)**

CS[C@H]1C[C@@H](C#N)OC1=O, C6H7NO2S:

Harmonic vibrations (cm^-1): 60, 78, 89, 150, 174, 194, 240, 268, 318, 471, 476, 545, 651, 697, 734, 758, 790, 836, 874, 974, 988, 1010, 1018, 1069, 1093, 1172, 1208, 1249, 1255, 1322, 1355, 1365, 1388, 1472, 1490, 1497, 1853, 2296, 3053, 3082, 3107, 3109, 3144, 3147, 3162
Zero-point energy: 331 kJ/mol
Entropy at 298.15 K (vibrations below 60 cm^-1 counted as 60): 416.6 J/(mol K)
Rotational constants (GHz): 1.629, 1.027, 0.805

17
CS[C@H]1C[C@@H](C#N)OC1=O C6H7NO2S
H -0.572 0.342 -2.144
C -0.071 0.899 -1.357
O -0.452 1.657 0.856
H -1.232 2.654 -0.739
H 0.592 1.634 -1.810
N -3.421 0.468 -0.346
C -1.064 1.624 -0.433
H 0.565 -3.371 1.140
O 1.245 0.647 1.912
C 0.952 -2.363 1.009
H 1.981 -2.416 0.661
C 0.585 0.769 0.926
H 1.756 -0.106 -0.650
H 0.902 -1.826 1.951
S -0.100 -1.593 -0.234
C -2.374 0.958 -0.355
C 0.709 0.023 -0.387

O=C(O)C[C@H]1CN1, C4H7NO2:

Harmonic vibrations (cm^-1): 82, 141, 259, 367, 376, 512, 573, 718, 785, 832, 881, 903, 907, 972, 1010, 1021, 1125, 1138, 1171, 1224, 1275, 1287, 1293, 1368, 1441, 1472, 1485, 1524, 1830, 3048, 3126, 3140, 3160, 3236, 3362, 3558
Zero-point energy: 303 kJ/mol
Entropy at 298.15 K (vibrations below 60 cm^-1 counted as 60): 336.1 J/(mol K)
Rotational constants (GHz): 5.524, 1.971, 1.732

14
O=C(O)C[C@H]1CN1 C4H7NO2
O -1.133 -1.666 0.351
C 0.712 0.551 -0.232
H 1.103 1.605 1.662
C -0.386 0.091 -1.158
O -2.643 -0.637 -0.904
N 1.169 -0.408 0.788
H 2.168 -0.356 0.929
H -0.861 0.949 -1.626
C -1.500 -0.751 -0.552
H -0.188 -1.526 0.586
H 0.058 -0.511 -1.956
H -0.482 0.691 1.632
H 1.487 1.127 -0.720
C 0.497 0.841 1.199

C=C(C)CO/C=C/C(N)=O, C7H11NO2:

Harmonic vibrations (cm^-1): 45, 48, 97, 102, 161, 186, 210, 221, 224, 340, 400, 428, 442, 525, 548, 576, 670, 721, 744, 818, 865, 930, 965, 981, 997, 1007, 1014, 1066, 1088, 1092, 1225, 1264, 1280, 1328, 1340, 1403, 1411, 1422, 1459, 1485, 1503, 1512, 1628, 1676, 1714, 1757, 3006, 3037, 3070, 3104, 3136, 3147, 3209, 3214, 3236, 3608, 3746
Zero-point energy: 457 kJ/mol
Entropy at 298.15 K (vibrations below 60 cm^-1 counted as 60): 441.3 J/(mol K)
Rotational constants (GHz): 3.972, 0.478, 0.449

21
C=C(C)CO/C=C/C(N)=O C7H11NO2
H 0.295 -3.035 -0.990
C -1.179 2.947 -1.191
H 2.372 -3.145 1.812
H 0.694 -4.101 0.366
O -1.192 3.095 -2.401
N -1.673 3.901 -0.347
C 0.931 -2.010 0.774
H -1.923 4.786 -0.750
C -0.667 1.737 -0.513
C 0.242 -3.151 0.092
C 0.364 -0.649 0.528
H -0.711 1.676 0.564
O 0.350 -0.412 -0.880
H -0.816 -3.177 0.360
H -0.665 -0.588 0.899
H -0.144 0.871 -2.352
C -0.164 0.758 -1.277
H 2.454 -1.314 2.055
C 1.975 -2.164 1.590
H -1.503 3.855 0.639
H 0.961 0.121 1.021

C=C(C)CO/C=C\C(N)=O, C7H11NO2:

Harmonic vibrations (cm^-1): 20, 46, 58, 97, 165, 184, 251, 297, 335, 362, 380, 395, 422, 541, 569, 619, 709, 729, 762, 828, 838, 866, 935, 955, 975, 987, 1020, 1062, 1096, 1112, 1140, 1250, 1311, 1326, 1366, 1392, 1419, 1451, 1459, 1486, 1501, 1507, 1622, 1687, 1710, 1748, 3034, 3044, 3097, 3111, 3136, 3144, 3164, 3229, 3235, 3594, 3738
Zero-point energy: 458 kJ/mol
Entropy at 298.15 K (vibrations below 60 cm^-1 counted as 60): 438.0 J/(mol K)
Rotational constants (GHz): 2.869, 0.638, 0.611

21
C=C(C)CO/C=C\C(N)=O C7H11NO2
H 1.666 1.216 2.305
C -1.754 -1.502 -0.307
C 1.571 0.833 1.292
H -1.850 0.601 -0.463
C -1.084 -2.820 -0.393
H 0.654 -3.727 -0.882
C 0.656 1.691 0.474
H 1.196 -0.190 1.340
H 0.683 -1.994 -1.060
O -1.698 -3.845 -0.142
H -0.630 3.356 0.329
H -2.783 -1.551 0.012
N 0.233 -2.829 -0.733
H 1.397 1.284 -1.499
H 2.564 0.791 0.840
O 0.009 -0.089 -1.044
H 0.184 3.102 1.969
C 0.456 1.271 -0.951
H -0.257 1.925 -1.457
C -1.250 -0.294 -0.581
C 0.036 2.772 0.950

CS[C@]12S[C@H](CS(N)(=O)=O)[C@H](Cl)[C@H]1S2, C6H10ClNO2S4:

Harmonic vibrations (cm^-1): 37, 48, 57, 79, 95, 123, 143, 181, 192, 206, 225, 237, 263, 280, 319, 333, 359, 404, 432, 484, 520, 542, 552, 634, 638, 668, 698, 725, 741, 764, 824, 846, 903, 925, 982, 992, 1007, 1034, 1068, 1091, 1113, 1164, 1164, 1204, 1224, 1259, 1278, 1317, 1332, 1356, 1367, 1415, 1449, 1468, 1488, 1595, 3052, 3069, 3077, 3139, 3147, 3148, 3154, 3178, 3536, 3649
Zero-point energy: 443 kJ/mol
Entropy at 298.15 K (vibrations below 60 cm^-1 counted as 60): 535.8 J/(mol K)
Rotational constants (GHz): 0.808, 0.240, 0.225

24
CS[C@]12S[C@H](CS(N)(=O)=O)[C@H](Cl)[C@H]1S2 C6H10ClNO2S4
C 1.194 -0.044 -1.610
S -0.872 -1.408 -0.525
S -0.156 -1.762 -3.450
H -2.238 -0.612 -3.021
H -1.467 -0.484 2.063
S 0.064 0.998 2.982
C 0.349 -1.250 -1.829
H -1.833 -0.748 -4.745
H -1.468 1.089 1.244
H -1.022 0.473 -3.740
H 0.415 -0.553 4.538
H 1.577 1.225 0.133
O 1.092 1.836 2.449
H 1.812 -0.168 3.688
C 0.069 -0.284 0.553
C -1.441 -0.530 -3.754
H 0.856 -0.881 1.019
H 1.502 0.538 -2.468
C 0.768 0.713 -0.378
Cl -0.351 1.998 -0.944
O -0.902 1.488 3.910
C -0.835 0.289 1.627
N 0.813 -0.309 3.643
S 2.076 -1.614 -1.385

CS[C@]12S[C@H](CS(N)(=O)=O)[C@@H](Cl)[C@H]1S2, C6H10ClNO2S4:

Harmonic vibrations (cm^-1): 24, 50, 55, 80, 92, 123, 140, 166, 184, 210, 216, 249, 271, 293, 309, 334, 381, 404, 417, 447, 496, 542, 560, 605, 626, 658, 705, 714, 736, 780, 803, 908, 910, 944, 980, 989, 1008, 1063, 1088, 1097, 1105, 1159, 1166, 1199, 1214, 1268, 1287, 1317, 1343, 1356, 1377, 1416, 1448, 1472, 1488, 1592, 3046, 3060, 3074, 3093, 3126, 3142, 3153, 3173, 3540, 3654
Zero-point energy: 442 kJ/mol
Entropy at 298.15 K (vibrations below 60 cm^-1 counted as 60): 538.2 J/(mol K)
Rotational constants (GHz): 0.611, 0.268, 0.211

24
CS[C@]12S[C@H](CS(N)(=O)=O)[C@@H](Cl)[C@H]1S2 C6H10ClNO2S4
H -0.403 1.283 3.313
O -2.337 1.112 1.769
C 1.329 -0.623 -1.725
H -0.413 -5.156 -0.957
H 0.910 0.729 0.717
S -0.136 -3.026 -1.915
S -1.477 2.243 1.624
C 0.411 -1.578 -1.057
H 0.874 -4.256 -0.125
H -1.419 2.160 -0.678
C 0.912 0.792 -1.425
S 2.122 -1.554 -0.395
N -0.266 2.090 2.722
H 1.685 -0.838 -2.724
H 0.026 2.949 -0.006
H -0.124 2.944 3.240
C -0.128 -4.192 -0.543
C 0.176 0.811 -0.084
H 0.250 1.136 -2.220
O -1.971 3.579 1.689
S -0.843 -0.702 -0.110
C -0.632 2.084 0.073
H -0.844 -3.901 0.221
Cl 2.299 1.913 -1.405